Bond lengths and angles (computed, gas phase, atoms numbered as in the SMILES, hydrogens last):

COC(=O)C/N=C\C(C)(C)C:

bond: length (Å)
C1-O2: 1.432
O2-C3: 1.341
C3=O4: 1.203
C3-C5: 1.512
C5-N6: 1.447
N6=C7: 1.271
C7-C8: 1.520
C8-C9: 1.533
C8-C10: 1.534
C8-C11: 1.525
C1-H12: 1.087
C1-H13: 1.084
C1-H14: 1.086
C5-H15: 1.087
C5-H16: 1.090
C7-H17: 1.093
C9-H18: 1.090
C9-H19: 1.091
C9-H20: 1.090
C10-H21: 1.088
C10-H22: 1.091
C10-H23: 1.091
C11-H24: 1.091
C11-H25: 1.090
C11-H26: 1.088

angle: value (degrees)
C1-O2-C3: 114.4
O2-C3-O4: 123.8
O2-C3-C5: 110.5
O4-C3-C5: 125.7
C3-C5-N6: 111.7
C5-N6-C7: 123.5
N6-C7-C8: 136.5
C7-C8-C9: 106.1
C7-C8-C10: 106.1
C7-C8-C11: 117.7
C9-C8-C10: 109.0
C9-C8-C11: 108.5
C10-C8-C11: 109.1

COC(=O)C/N=C/C1CC1:

bond: length (Å)
C1-O2: 1.432
O2-C3: 1.343
C3=O4: 1.201
C3-C5: 1.514
C5-N6: 1.442
N6=C7: 1.270
C7-C8: 1.473
C8-C9: 1.506
C9-C10: 1.491
C10-C8: 1.518
C1-H11: 1.083
C1-H12: 1.087
C1-H13: 1.087
C5-H14: 1.088
C5-H15: 1.099
C7-H16: 1.096
C8-H17: 1.080
C9-H18: 1.079
C9-H19: 1.079
C10-H20: 1.080
C10-H21: 1.079

angle: value (degrees)
C1-O2-C3: 114.3
O2-C3-O4: 124.0
O2-C3-C5: 110.5
O4-C3-C5: 125.4
C3-C5-N6: 110.5
C5-N6-C7: 116.6
N6-C7-C8: 122.1
C7-C8-C9: 119.2
C7-C8-C10: 117.1
C9-C8-C10: 59.1
C8-C9-C10: 60.9
C9-C10-C8: 60.0

COC(=O)C/N=C/c1ccco1:

bond: length (Å)
C1-O2: 1.433
O2-C3: 1.341
C3=O4: 1.201
C3-C5: 1.516
C5-N6: 1.444
N6=C7: 1.273
C7-C8: 1.447
C8:C9: 1.362
C9:C10: 1.425
C10:C11: 1.358
C11:O12: 1.354
O12:C8: 1.365
C1-H13: 1.083
C1-H14: 1.086
C1-H15: 1.087
C5-H16: 1.087
C5-H17: 1.098
C7-H18: 1.094
C9-H19: 1.075
C10-H20: 1.075
C11-H21: 1.074

angle: value (degrees)
C1-O2-C3: 114.3
O2-C3-O4: 124.2
O2-C3-C5: 110.8
O4-C3-C5: 125.0
C3-C5-N6: 110.5
C5-N6-C7: 116.1
N6-C7-C8: 121.3
C7-C8-C9: 133.7
C7-C8-O12: 116.0
C9-C8-O12: 110.3
C8-C9-C10: 106.1
C9-C10-C11: 106.1
C10-C11-O12: 110.8
C11-O12-C8: 106.7

COC(=O)C/N=C\c1ccncc1:

bond: length (Å)
C1-O2: 1.434
O2-C3: 1.338
C3=O4: 1.204
C3-C5: 1.513
C5-N6: 1.449
N6=C7: 1.272
C7-C8: 1.485
C8:C9: 1.394
C9:C10: 1.388
C10:N11: 1.336
N11:C12: 1.335
C12:C13: 1.391
C13:C8: 1.393
C1-H14: 1.087
C1-H15: 1.086
C1-H16: 1.083
C5-H17: 1.087
C5-H18: 1.096
C7-H19: 1.089
C9-H20: 1.082
C10-H21: 1.082
C12-H22: 1.082
C13-H23: 1.081

angle: value (degrees)
C1-O2-C3: 114.4
O2-C3-O4: 123.9
O2-C3-C5: 111.2
O4-C3-C5: 124.8
C3-C5-N6: 110.4
C5-N6-C7: 120.3
N6-C7-C8: 129.4
C7-C8-C9: 119.0
C7-C8-C13: 123.2
C9-C8-C13: 117.8
C8-C9-C10: 119.0
C9-C10-N11: 123.7
C10-N11-C12: 116.8
N11-C12-C13: 124.1

CO/C=N/CC(=O)O:

bond: length (Å)
C1-O2: 1.430
O2-C3: 1.329
C3=N4: 1.266
N4-C5: 1.451
C5-C6: 1.522
C6=O7: 1.198
C6-O8: 1.339
C1-H9: 1.083
C1-H10: 1.088
C1-H11: 1.087
C3-H12: 1.088
C5-H13: 1.091
C5-H14: 1.092
O8-H15: 0.972

angle: value (degrees)
C1-O2-C3: 115.6
O2-C3-N4: 124.0
C3-N4-C5: 117.0
N4-C5-C6: 110.9
C5-C6-O7: 122.6
C5-C6-O8: 114.7
O7-C6-O8: 122.7

CO/C=N/CC(N)=O:

bond: length (Å)
C1-O2: 1.427
O2-C3: 1.334
C3=N4: 1.264
N4-C5: 1.450
C5-C6: 1.520
C6-N7: 1.351
C6=O8: 1.216
C1-H9: 1.084
C1-H10: 1.088
C1-H11: 1.087
C3-H12: 1.089
C5-H13: 1.093
C5-H14: 1.091
N7-H15: 1.003
N7-H16: 1.003

angle: value (degrees)
C1-O2-C3: 115.3
O2-C3-N4: 123.9
C3-N4-C5: 116.2
N4-C5-C6: 113.1
C5-C6-N7: 115.1
C5-C6-O8: 120.8
N7-C6-O8: 124.1